## Computed reaction thermochemistry (gas phase, 298.15 K, ±0.6 kcal/mol)

reaction                                                       type                                                                reaction enthalpy (kcal/mol)
OC(Cl)Sc1nnns1 + Cl = OCSc1nnns1 + ClCl                        reverse of the chlorination of a saturated carbon                   27.6
O=S(CO)c1nnns1 + O = OCSc1nnns1 + OO                           reverse of the oxidation of the sulfur atom with hydrogen peroxide  42.2
CP(C)OC(Cl)CC1CCNCS1 + Cl = CP(C)OCCC1CCNCS1 + ClCl            reverse of the chlorination of a saturated carbon                   35.2
CC1CCNCS1 + CCOP(C)C = CP(C)OCCC1CCNCS1 + C                    reverse of the exchange of groups with methane                      -1.5
Cc1csc(C)n1 + NC=O = Cc1nc(C(N)=O)cs1 + C                      reverse of the exchange of groups with methane                      -10.4
Cc1nc(C(N)=O)c(Cl)s1 + Cl = Cc1nc(C(N)=O)cs1 + ClCl            reverse of the chlorination of the aromatic ring                    21.8
CC(=O)OCCC(C)C(N)=O = CC(=O)OCCC(C)C#N + O                     reverse of the addition of water to the C≡N bond                    19.5
CC(=O)OC(Cl)CC(C)C#N + Cl = CC(=O)OCCC(C)C#N + ClCl            reverse of the chlorination of a saturated carbon                   29.7
CC(=N)CC1CC1 + CCl = N=C(CCl)CC1CC1 + C                        reverse of the exchange of groups with methane                      -3.4
N=C(CO)CC1CC1 + Cl = N=C(CCl)CC1CC1 + O                        reverse of the exchange of chlorine for hydroxyl                    -5.6
O=Cc1cnc(C2CC=CCC2)cn1 = C=Cc1cnc(C=O)cn1 + C=CC=C             reverse of the Diels-Alder reaction with 1,3-butadiene              38.2
O=Cc1cnc(CCCl)cn1 = C=Cc1cnc(C=O)cn1 + Cl                      reverse of the addition of hydrogen chloride to the C=C bond        13.0
C=CC(SC=CC(F)(F)F)C(Cl)OC + Cl = C=CC(COC)SC=CC(F)(F)F + ClCl  reverse of the chlorination of a saturated carbon                   32.9
C=CC(C)SC=CC(F)(F)F + COC = C=CC(COC)SC=CC(F)(F)F + C          reverse of the exchange of groups with methane                      -4.2
ONc1nncc(Cl)n1 + Cl = ONc1nccnn1 + ClCl                        reverse of the chlorination of the aromatic ring                    30.2
ONc1ncc(Cl)nn1 + Cl = ONc1nccnn1 + ClCl                        reverse of the chlorination of the aromatic ring                    27.5